# Calculated geometry (gas phase, Å, at the energy minimum)

31
C13H17N
H -4.2202 -2.4686 -4.0535
C -2.2849 -1.3858 -1.4785
H 2.1117 0.5226 0.0325
H 2.7925 1.5752 4.4011
C -3.7829 -1.7833 -3.3409
C 1.8735 0.9180 2.1000
C -2.8641 -2.2499 -2.4054
C -4.1338 -0.4389 -3.3608
H 4.2015 0.7620 3.6974
H -4.8451 -0.0728 -4.0876
H 1.2729 0.7184 2.9808
H -2.1887 0.6457 -0.8019
H -1.7884 -1.9546 0.5258
H 0.5092 -0.9097 -1.2414
C 3.5593 1.6489 3.6328
H -3.8263 1.4811 -2.4507
C 0.3286 -0.4546 0.7970
C -3.5602 0.4333 -2.4404
H 4.3766 1.0636 0.9610
C -1.3009 -1.8991 -0.4511
H 4.5883 2.7294 1.5417
C -2.6418 -0.0369 -1.5093
N 2.9286 1.7784 2.3340
C 3.8525 1.9861 1.2440
H 3.3174 2.3590 0.3729
C 1.5175 0.3639 0.9233
H 4.1647 2.5308 3.8331
C -0.0729 -1.0497 -0.3353
H -1.0252 -2.9213 -0.7226
H -0.2662 -0.5930 1.6965
H -2.5930 -3.2979 -2.3945
SMILES: CN(C)/C=C/C=C/Cc1ccccc1

31
C13H17N
H -3.8713 1.5385 -1.8160
C 3.2715 -1.2061 -0.9175
H -4.1269 3.8994 -1.1473
C -3.3260 3.3066 -0.7279
H 4.1869 -1.2105 1.6746
C 0.6057 -1.5317 0.0818
C -2.4460 3.8707 0.1870
H -0.7408 3.5218 1.4450
H 1.5447 -2.7548 1.5131
C -3.1823 1.9736 -1.1031
H 0.7269 -0.8861 -0.7769
C 1.6807 -2.1352 0.6333
H -1.1192 -0.3408 -1.6386
H 4.3088 -1.3395 -1.2157
H -2.8552 -0.5443 -1.5971
C -0.7228 -1.7361 0.6235
C -1.8667 -1.1926 0.1746
H -0.5051 1.1535 0.7880
H 4.9487 -2.5020 0.7265
H 2.6342 -1.4383 -1.7686
C -1.2887 1.7614 0.3535
C -1.9941 -0.2570 -0.9912
N 2.9795 -2.1033 0.1750
H 3.7330 -2.9023 1.9436
H -2.5558 4.9047 0.4818
C -1.4259 3.0924 0.7270
H 3.1159 -0.1542 -0.6436
C -2.1633 1.1871 -0.5709
H -0.7814 -2.3861 1.4906
C 4.0164 -2.1767 1.1843
H -2.7817 -1.4121 0.7113
SMILES: CN(C)/C=C/C=C\Cc1ccccc1